Conformers (calculated, gas phase, atoms numbered as in the SMILES, hydrogens last, ±0.1 kcal/mol)

**NS(=O)(=O)c1cc(C(F)(F)F)cc2[nH]cc(F)c12**

conformer: shape, energy above the lowest (kcal/mol)
1: H19-N1-S2-O3 47°; N1-S2-C5-C6 124°; C6-C7-C8-F9 165°, 0.00
2: H19-N1-S2-O3 -140°; N1-S2-C5-C6 122°; C6-C7-C8-F9 178°, 0.10
3: H19-N1-S2-O3 -3°; N1-S2-C5-C6 -1°; C6-C7-C8-F9 179°, 2.38

**O=C=NCCO**

1: C2-N3-C4-C5 179°; N3-C4-C5-O6 62°; C4-C5-O6-H11 -59°, 0.00
2: C2-N3-C4-C5 -48°; N3-C4-C5-O6 63°; C4-C5-O6-H11 -163°, 0.03
3: C2-N3-C4-C5 -178°; N3-C4-C5-O6 179°; C4-C5-O6-H11 179°, 1.55
4: C2-N3-C4-C5 -175°; N3-C4-C5-O6 179°; C4-C5-O6-H11 76°, 1.87

**O=C(O)Cc1ccc(-c2ccncc2)cc1**

1: O1-C2-O3-H17 1°; O1-C2-C4-C5 -91°; C2-C4-C5-C6 73°; C7-C8-C9-C10 -36°, 0.00
2: O1-C2-O3-H17 -1°; O1-C2-C4-C5 91°; C2-C4-C5-C6 -78°; C7-C8-C9-C10 -37°, 0.02
3: O1-C2-O3-H17 0°; O1-C2-C4-C5 6°; C2-C4-C5-C6 109°; C7-C8-C9-C10 143°, 0.30
4: O1-C2-O3-H17 0°; O1-C2-C4-C5 -1°; C2-C4-C5-C6 -106°; C7-C8-C9-C10 144°, 0.31
5: O1-C2-O3-H17 0°; O1-C2-C4-C5 4°; C2-C4-C5-C6 89°; C7-C8-C9-C10 143°, 0.35

**N#C[C@@]1(C(=O)NC2CCCCCC2)CC[C@@H]2COCS[C@@H]2C1**

1: C2-C3-C4-O5 179°; C3-C4-N6-C7 -177°; C4-N6-C7-C8 -156°; C2 on C3 axial; C4 on C3 equatorial; C17 on C16 axial; S20 on C21 equatorial; C15 on C16 equatorial; C22 on C21 axial, 0.00
2: C2-C3-C4-O5 -179°; C3-C4-N6-C7 178°; C4-N6-C7-C8 -78°; C2 on C3 axial; C4 on C3 equatorial; C17 on C16 axial; S20 on C21 equatorial; C15 on C16 equatorial; C22 on C21 axial, 0.65
3: C2-C3-C4-O5 -174°; C3-C4-N6-C7 176°; C4-N6-C7-C8 -76°, 5.26
4: C2-C3-C4-O5 173°; C3-C4-N6-C7 -177°; C4-N6-C7-C8 157°, 6.69
5: C2-C3-C4-O5 -174°; C3-C4-N6-C7 175°; C4-N6-C7-C8 158°, 8.01

**N#C[C@@]1(C(=O)NC2CCCCCC2)CC[C@@H]2COCS[C@H]2C1**

1: C2-C3-C4-O5 -166°; C3-C4-N6-C7 177°; C4-N6-C7-C8 -74°; C2 on C3 equatorial; C4 on C3 axial; C17 on C16 equatorial; S20 on C21 equatorial; C15 on C16 equatorial; C22 on C21 equatorial, 0.00
2: C2-C3-C4-O5 173°; C3-C4-N6-C7 -177°; C4-N6-C7-C8 -160°; C2 on C3 equatorial; C4 on C3 axial; C17 on C16 equatorial; S20 on C21 equatorial; C15 on C16 equatorial; C22 on C21 equatorial, 0.10
3: C2-C3-C4-O5 168°; C3-C4-N6-C7 -178°; C4-N6-C7-C8 57°; C2 on C3 equatorial; C4 on C3 axial; C17 on C16 equatorial; S20 on C21 equatorial; C15 on C16 equatorial; C22 on C21 equatorial, 2.10
4: C2-C3-C4-O5 -178°; C3-C4-N6-C7 179°; C4-N6-C7-C8 -156°, 3.69

**N#C[C@@]1(C(=O)NC2CCCCCC2)CC[C@H]2COCS[C@@H]2C1**

1: C2-C3-C4-O5 178°; C3-C4-N6-C7 -177°; C4-N6-C7-C8 -158°; C2 on C3 axial; C4 on C3 equatorial; C17 on C16 equatorial; S20 on C21 equatorial; C15 on C16 equatorial; C22 on C21 equatorial, 0.00
2: C2-C3-C4-O5 178°; C3-C4-N6-C7 179°; C4-N6-C7-C8 -78°; C2 on C3 axial; C4 on C3 equatorial; C17 on C16 equatorial; S20 on C21 equatorial; C15 on C16 equatorial; C22 on C21 equatorial, 0.40
3: C2-C3-C4-O5 174°; C3-C4-N6-C7 -178°; C4-N6-C7-C8 -80°; C2 on C3 axial; C4 on C3 equatorial; C17 on C16 equatorial; S20 on C21 equatorial; C15 on C16 equatorial; C22 on C21 equatorial, 0.42
4: C2-C3-C4-O5 177°; C3-C4-N6-C7 178°; C4-N6-C7-C8 154°; C2 on C3 axial; C4 on C3 equatorial; C17 on C16 equatorial; S20 on C21 equatorial; C15 on C16 equatorial; C22 on C21 equatorial, 2.57
5: C2-C3-C4-O5 180°; C3-C4-N6-C7 -178°; C4-N6-C7-C8 98°; C2 on C3 axial; C4 on C3 equatorial; C17 on C16 equatorial; S20 on C21 equatorial; C15 on C16 equatorial; C22 on C21 equatorial, 3.03